Computed isomers (gas phase, 298.15 K)

**C13H19N2P (±3 kJ/mol)**

{"isomer": "C=C[C@H](N/C=C/P(C)C)c1ccc(N)cc1", "relative_enthalpy_kj_per_mol": 0}
{"isomer": "C=C[C@H](N/C=C\\c1ccc(N)cc1)P(C)C", "relative_enthalpy_kj_per_mol": 6}

**C9H8FNO2 (±1 kJ/mol)**

{"isomer": "O=[N+]([O-])c1cccc(/C=C\\CF)c1", "relative_enthalpy_kj_per_mol": 10}
{"isomer": "O=[N+]([O-])c1cccc(/C=C/CF)c1", "relative_enthalpy_kj_per_mol": 0}

**C10H17O2P (±1 kJ/mol)**

{"isomer": "CP(C)[C@H](O)/C=C/C(=O)C1CCC1", "relative_enthalpy_kj_per_mol": 3}
{"isomer": "CP(C)[C@H](O)/C=C\\C(=O)C1CCC1", "relative_enthalpy_kj_per_mol": 0}

**C12H19N5O3 (±4 kJ/mol)**

{"isomer": "CC(=O)OCC[C@H]1c2nncnc2[C@@H](CN)C[C@H]1NO", "relative_enthalpy_kj_per_mol": 0}
{"isomer": "OC[C@H]1N[C@]2(COc3ccn[nH]3)CCN(/C=N/O)C[C@H]12", "relative_enthalpy_kj_per_mol": 153}